Vibrations (calculated, gas phase, harmonic)

C(=N/c1cc2c(nn1)CCC2)/[C@@H]1CN[C@H]2OCC[C@@H]12, C14H18N4O:

Harmonic vibrations (cm^-1): 24, 42, 45, 68, 113, 130, 166, 185, 204, 223, 287, 312, 328, 376, 408, 422, 460, 485, 508, 554, 568, 587, 608, 639, 654, 683, 745, 765, 774, 787, 849, 865, 866, 886, 894, 916, 924, 930, 945, 962, 975, 978, 1019, 1023, 1034, 1056, 1061, 1085, 1107, 1118, 1125, 1129, 1142, 1152, 1159, 1188, 1208, 1234, 1235, 1241, 1246, 1255, 1278, 1286, 1298, 1315, 1321, 1336, 1340, 1346, 1357, 1370, 1378, 1390, 1406, 1426, 1450, 1459, 1484, 1487, 1501, 1509, 1523, 1526, 1578, 1656, 1711, 2948, 3026, 3038, 3041, 3042, 3061, 3064, 3077, 3080, 3086, 3105, 3108, 3120, 3127, 3127, 3135, 3198, 3567
Zero-point energy: 196.8 kcal/mol
Entropy at 298.15 K (vibrations below 60 cm^-1 counted as 60): 522.7 J/(mol K)
Rotational constants (GHz): 0.823, 0.201, 0.183

O=CN(CCCl)CC(F)(F)F, C5H7ClF3NO:

Harmonic vibrations (cm^-1): 41, 49, 64, 91, 118, 193, 259, 292, 307, 320, 367, 428, 513, 537, 538, 652, 682, 748, 821, 847, 931, 959, 1010, 1027, 1062, 1156, 1190, 1206, 1252, 1302, 1306, 1314, 1356, 1406, 1430, 1432, 1460, 1473, 1489, 1496, 1756, 3001, 3069, 3084, 3104, 3137, 3144, 3175
Zero-point energy: 80.9 kcal/mol
Entropy at 298.15 K (vibrations below 60 cm^-1 counted as 60): 446.5 J/(mol K)
Rotational constants (GHz): 1.321, 0.581, 0.470

C#CCC(=O)SCC(C)=O, C7H8O2S:

Harmonic vibrations (cm^-1): 27, 44, 68, 92, 112, 148, 196, 250, 306, 308, 357, 453, 467, 515, 567, 603, 619, 653, 673, 763, 825, 840, 916, 984, 990, 1032, 1124, 1183, 1195, 1227, 1310, 1315, 1392, 1431, 1448, 1474, 1486, 1726, 1791, 2185, 3043, 3057, 3064, 3106, 3116, 3128, 3168, 3462
Zero-point energy: 83.3 kcal/mol
Entropy at 298.15 K (vibrations below 60 cm^-1 counted as 60): 448.6 J/(mol K)
Rotational constants (GHz): 2.642, 0.650, 0.597

CC=C=C[N+](=O)[O-], C4H5NO2:

Harmonic vibrations (cm^-1): 60, 95, 156, 200, 256, 392, 489, 587, 660, 754, 805, 875, 904, 957, 1063, 1099, 1148, 1278, 1379, 1413, 1425, 1492, 1506, 1601, 2030, 3049, 3118, 3146, 3160, 3246
Zero-point energy: 54.8 kcal/mol
Entropy at 298.15 K (vibrations below 60 cm^-1 counted as 60): 357.3 J/(mol K)
Rotational constants (GHz): 8.214, 1.311, 1.206

O=[N+]([O-])[C@@H]1CCC=C[C@@H]1Br, C6H8BrNO2:

Harmonic vibrations (cm^-1): 60, 84, 121, 162, 228, 243, 341, 404, 419, 496, 531, 614, 648, 739, 750, 805, 876, 897, 945, 990, 997, 1019, 1059, 1078, 1141, 1164, 1215, 1245, 1266, 1314, 1331, 1357, 1378, 1397, 1410, 1425, 1484, 1504, 1615, 1694, 3023, 3061, 3075, 3086, 3135, 3141, 3171, 3197
Zero-point energy: 87.7 kcal/mol
Entropy at 298.15 K (vibrations below 60 cm^-1 counted as 60): 405.8 J/(mol K)
Rotational constants (GHz): 1.072, 0.999, 0.636

CC(=O)O[C@@H]1C[N@@]1F, C4H6FNO2:

Harmonic vibrations (cm^-1): 52, 74, 95, 149, 313, 355, 366, 475, 482, 601, 657, 798, 820, 902, 932, 1010, 1019, 1072, 1078, 1109, 1145, 1188, 1250, 1266, 1402, 1418, 1481, 1485, 1488, 1830, 3068, 3145, 3160, 3186, 3226, 3266
Zero-point energy: 64.9 kcal/mol
Entropy at 298.15 K (vibrations below 60 cm^-1 counted as 60): 378.3 J/(mol K)
Rotational constants (GHz): 4.775, 1.226, 1.057